Bond dissociation enthalpies, calculated (isolated molecules, 298.15 K, from a machine-learned potential, ±0.4 kcal/mol)

ON=CC1CCCCN1:

| bond | radicals formed | bond dissociation enthalpy (kcal/mol) |
| --- | --- | --- |
| C-H | ON=[C]C1CCCCN1 + [H] | 105.0 |
| C-H | ON=CC1[CH]CCCN1 + [H] | 100.8 |
| C-H | ON=CC1CC[CH]CN1 + [H] | 100.6 |
| C-H | ON=CC1C[CH]CCN1 + [H] | 99.2 |
| N-H | ON=CC1CCCC[N]1 + [H] | 95.4 |
| C-H | ON=CC1CCC[CH]N1 + [H] | 92.3 |
| C-C | [CH]=NO + [CH]1CCCCN1 | 90.2 |
| O-H | [O]N=CC1CCCCN1 + [H] | 83.8 |
| C-H | ON=C[C]1CCCCN1 + [H] | 77.8 |
| N-O | [OH] + [N]=CC1CCCCN1 | 61.6 |

C=CCC=NO:

| bond | radicals formed | bond dissociation enthalpy (kcal/mol) |
| --- | --- | --- |
| C-H | [CH]=CCC=NO + [H] | 111.3 |
| C-H | C=[C]CC=NO + [H] | 108.6 |
| C-H | C=CC[C]=NO + [H] | 104.7 |
| C-C | [CH]=C + [CH2]C=NO | 85.7 |
| O-H | C=CCC=N[O] + [H] | 84.4 |
| C-C | [CH2]C=C + [CH]=NO | 82.1 |
| C-H | C=C[CH]C=NO + [H] | 76.6 |
| N-O | C=CCC=[N] + [OH] | 61.7 |